# Vibrations, calculated (isolated molecules, harmonic)

## COC(=O)[C@]1(S(=O)(=O)C[C@H](C)c2cc[nH]n2)CCN(C(F)F)S1, C12H17F2N3O4S2

Vibrational wavenumbers, cm⁻¹: 11, 29, 38, 41, 43, 60, 74, 85, 108, 130, 144, 150, 163, 185, 205, 214, 228, 246, 254, 262, 287, 294, 321, 334, 338, 380, 410, 432, 444, 469, 501, 505, 512, 573, 591, 613, 647, 660, 673, 688, 721, 754, 776, 780, 818, 823, 863, 880, 884, 921, 924, 946, 972, 983, 1012, 1035, 1036, 1049, 1067, 1088, 1100, 1113, 1121, 1128, 1153, 1174, 1185, 1200, 1222, 1223, 1228, 1255, 1261, 1285, 1298, 1324, 1347, 1362, 1364, 1366, 1374, 1381, 1417, 1424, 1427, 1461, 1478, 1488, 1494, 1497, 1498, 1501, 1503, 1505, 1516, 1578, 1772, 3024, 3051, 3064, 3071, 3089, 3093, 3124, 3131, 3148, 3150, 3158, 3167, 3174, 3189, 3256, 3276, 3691
Zero-point energy: 192.4 kcal/mol
Entropy at 298.15 K (vibrations below 60 cm^-1 counted as 60): 671.1 J/(mol K)
Rotational constants (GHz): 0.406, 0.150, 0.125

## O=C(O)[C@]1(CO)CCN[C@H]2CCC[C@@H]21, C10H17NO3

Vibrational wavenumbers, cm⁻¹: 39, 73, 98, 135, 154, 186, 215, 242, 267, 324, 335, 358, 395, 414, 463, 499, 544, 561, 579, 625, 633, 656, 749, 771, 796, 833, 843, 906, 919, 931, 951, 980, 995, 1017, 1024, 1061, 1092, 1109, 1118, 1143, 1159, 1171, 1182, 1192, 1202, 1234, 1243, 1261, 1280, 1285, 1304, 1315, 1329, 1330, 1350, 1371, 1375, 1390, 1401, 1413, 1433, 1452, 1477, 1481, 1496, 1505, 1506, 1517, 1524, 1777, 2958, 3005, 3008, 3009, 3033, 3039, 3048, 3068, 3079, 3085, 3095, 3097, 3113, 3138, 3517, 3747, 3795
Zero-point energy: 171.3 kcal/mol
Entropy at 298.15 K (vibrations below 60 cm^-1 counted as 60): 464.1 J/(mol K)
Rotational constants (GHz): 0.914, 0.659, 0.538

## O=C(O)[C@]1(CO)CCN[C@@H]2CCC[C@@H]21, C10H17NO3

Vibrational wavenumbers, cm⁻¹: 36, 71, 101, 128, 150, 183, 226, 244, 255, 323, 342, 349, 388, 417, 463, 521, 550, 586, 624, 643, 664, 686, 764, 784, 792, 832, 857, 879, 914, 927, 935, 973, 982, 996, 1033, 1047, 1067, 1108, 1110, 1128, 1140, 1168, 1185, 1197, 1222, 1236, 1244, 1264, 1268, 1285, 1309, 1319, 1329, 1344, 1346, 1376, 1378, 1386, 1388, 1400, 1419, 1460, 1476, 1485, 1492, 1498, 1513, 1517, 1520, 1772, 2956, 2968, 2993, 3044, 3050, 3060, 3069, 3075, 3083, 3092, 3106, 3116, 3119, 3126, 3526, 3754, 3760
Zero-point energy: 171.4 kcal/mol
Entropy at 298.15 K (vibrations below 60 cm^-1 counted as 60): 463.8 J/(mol K)
Rotational constants (GHz): 0.973, 0.591, 0.558

## CO[C@H](O)C(=O)CC(C)(C)C, C8H16O3

Vibrational wavenumbers, cm⁻¹: 23, 54, 96, 119, 146, 184, 196, 226, 259, 266, 282, 302, 331, 353, 378, 397, 402, 461, 492, 553, 608, 746, 772, 859, 925, 944, 955, 957, 965, 997, 1049, 1068, 1087, 1141, 1153, 1186, 1192, 1224, 1252, 1294, 1300, 1323, 1382, 1396, 1402, 1403, 1429, 1447, 1476, 1477, 1486, 1494, 1497, 1499, 1512, 1517, 1523, 1530, 1778, 3000, 3011, 3016, 3023, 3028, 3032, 3061, 3095, 3099, 3100, 3103, 3106, 3135, 3138, 3156, 3700
Zero-point energy: 148.1 kcal/mol
Entropy at 298.15 K (vibrations below 60 cm^-1 counted as 60): 471.0 J/(mol K)
Rotational constants (GHz): 2.014, 0.581, 0.515